Calculated geometry and vibrations (isolated molecules, Å, at the energy minimum):

C#CC/C=C/C(=C)c1ccco1, C11H10O:

22
C11H10O
H -1.405 -2.710 -2.299
H -0.263 0.547 -4.710
C 0.840 0.656 1.340
C -1.440 0.072 2.003
C -1.454 -1.290 -0.712
H -0.309 0.408 -1.119
C -0.743 -0.221 -0.351
C 2.983 1.298 1.419
H -2.840 -1.721 -2.269
H -2.440 -0.250 1.753
C -0.687 -0.088 -3.972
H -1.853 -1.948 0.052
C -1.174 -0.814 -3.143
O 1.085 1.149 2.588
H 2.736 1.945 3.542
H 2.072 0.398 -0.435
C 1.972 0.726 0.584
C 2.389 1.530 2.615
C -1.757 -1.689 -2.130
H 4.007 1.504 1.165
C -0.496 0.160 1.051
H -1.224 0.337 3.027

Vibrational wavenumbers, cm⁻¹: 38, 57, 69, 112, 158, 194, 230, 250, 317, 324, 374, 479, 545, 605, 609, 646, 651, 655, 744, 746, 756, 811, 827, 880, 881, 899, 908, 941, 967, 993, 1008, 1033, 1049, 1108, 1127, 1200, 1240, 1254, 1274, 1330, 1349, 1379, 1429, 1438, 1472, 1532, 1605, 1668, 1713, 2179, 3032, 3062, 3159, 3163, 3164, 3259, 3260, 3270, 3292, 3463
Zero-point energy: 4.722 eV
Entropy at 298.15 K (vibrations below 60 cm^-1 counted as 60): 446.1 J/(mol K)
Rotational constants (GHz): 1.886, 0.477, 0.395

C#CC/C=C\C(=C)c1ccco1, C11H10O:

22
C11H10O
C -0.486 -0.317 0.086
H -1.481 -1.475 -4.359
H -0.073 -0.570 2.139
C -0.824 -0.929 -1.189
H 2.629 1.992 0.939
H -0.330 -2.128 1.161
C -0.276 -1.050 1.192
C -0.965 -0.409 -2.441
H -0.835 0.623 -2.714
C -1.329 -2.601 -2.507
C 0.524 1.914 0.628
H 0.410 2.990 0.588
O -1.046 -2.274 -1.219
C 1.706 1.513 2.749
H 1.952 0.368 1.016
C 1.619 1.599 3.948
C 1.777 1.408 1.290
H -1.261 1.658 -0.406
C -1.296 -1.503 -3.300
H -1.530 -3.639 -2.694
H 1.550 1.673 5.004
C -0.437 1.157 0.088

Vibrational wavenumbers, cm⁻¹: 33, 47, 65, 108, 168, 201, 224, 291, 336, 394, 450, 461, 512, 597, 606, 647, 650, 657, 747, 752, 758, 788, 827, 881, 899, 913, 926, 931, 960, 973, 999, 1032, 1061, 1108, 1127, 1200, 1223, 1253, 1277, 1326, 1335, 1419, 1434, 1458, 1476, 1533, 1606, 1669, 1699, 2175, 3047, 3099, 3151, 3158, 3176, 3257, 3260, 3270, 3292, 3464
Zero-point energy: 4.735 eV
Entropy at 298.15 K (vibrations below 60 cm^-1 counted as 60): 441.6 J/(mol K)
Rotational constants (GHz): 2.909, 0.433, 0.395

C=C(Br)/C=C/B(O)O, C4H6BBrO2:

14
C4H6BBrO2
C 2.051 -1.617 1.424
C -0.212 0.745 -0.332
O -2.190 1.831 -1.563
H -1.617 2.597 -1.558
H -0.286 -1.259 0.278
H 1.406 -2.485 1.413
C 1.614 -0.482 0.870
B -1.636 0.737 -0.959
H 3.024 -1.697 1.881
O -2.373 -0.407 -0.911
Br 2.745 1.040 0.890
C 0.305 -0.350 0.248
H -3.230 -0.294 -1.327
H 0.401 1.641 -0.351

Vibrational wavenumbers, cm⁻¹: 42, 96, 112, 171, 174, 313, 392, 439, 462, 515, 538, 570, 590, 650, 702, 858, 867, 910, 962, 1007, 1015, 1034, 1204, 1249, 1332, 1376, 1427, 1433, 1629, 1672, 3144, 3153, 3158, 3264, 3864, 3896
Zero-point energy: 2.741 eV
Entropy at 298.15 K (vibrations below 60 cm^-1 counted as 60): 400.1 J/(mol K)
Rotational constants (GHz): 2.855, 0.576, 0.479

C=C(Br)/C=C/P(C)C, C6H10BrP:

18
C6H10BrP
H 1.264 1.528 -1.989
C -0.797 -3.492 1.332
H -0.252 3.599 -0.034
H -1.465 2.497 0.621
C -0.773 -2.485 0.454
H 2.245 2.632 -1.005
H -1.248 -4.444 1.101
C 1.802 1.637 -1.046
H 2.607 0.905 -1.009
H 0.262 -1.112 1.729
H -0.350 -3.351 2.306
H -0.529 -0.218 -1.089
H -1.002 2.384 -1.089
C -0.168 -1.190 0.735
C -0.636 2.580 -0.080
C -0.100 -0.139 -0.093
P 0.698 1.412 0.407
Br -1.560 -2.743 -1.251

Vibrational wavenumbers, cm⁻¹: 32, 74, 86, 165, 194, 198, 222, 240, 290, 291, 371, 469, 502, 578, 685, 689, 723, 815, 821, 843, 894, 905, 930, 964, 970, 986, 1200, 1242, 1315, 1318, 1331, 1423, 1467, 1467, 1476, 1482, 1620, 1664, 3026, 3028, 3114, 3114, 3124, 3130, 3130, 3142, 3157, 3263
Zero-point energy: 3.854 eV
Entropy at 298.15 K (vibrations below 60 cm^-1 counted as 60): 434.3 J/(mol K)
Rotational constants (GHz): 2.219, 0.468, 0.429

C=C(Br)/C=C/[SiH3], C4H7BrSi:

13
C4H7BrSi
C 1.150 1.800 -1.742
C 0.530 0.650 -1.463
Br 0.127 -0.540 -2.880
H -2.364 -1.409 2.177
H 1.381 2.481 -0.934
C -0.479 -0.874 0.253
Si -0.906 -1.242 2.019
H -0.446 -0.118 2.858
H -0.731 -1.584 -0.528
H -0.252 -2.488 2.463
H 1.428 2.073 -2.747
C 0.145 0.257 -0.113
H 0.416 0.994 0.638

Vibrational wavenumbers, cm⁻¹: 95, 116, 125, 178, 214, 346, 460, 470, 545, 643, 661, 700, 830, 846, 906, 948, 955, 960, 974, 1002, 1196, 1248, 1332, 1423, 1617, 1658, 2251, 2251, 2256, 3132, 3147, 3157, 3264
Zero-point energy: 2.474 eV
Entropy at 298.15 K (vibrations below 60 cm^-1 counted as 60): 377.6 J/(mol K)
Rotational constants (GHz): 3.773, 0.774, 0.647

C=C(Br)/C=C\[SiH3], C4H7BrSi:

13
C4H7BrSi
Si -0.475 1.741 -0.383
H -0.582 2.801 -1.404
H 1.588 -1.436 -1.161
H 1.524 0.866 -1.697
H -0.980 -1.523 2.180
C 0.792 0.510 -0.979
H 0.133 -0.069 1.863
Br -0.702 -3.121 -0.275
C 0.865 -0.794 -0.668
H -0.062 2.373 0.887
H -1.785 1.097 -0.191
C -0.314 -0.992 1.519
C -0.003 -1.454 0.309

Vibrational wavenumbers, cm⁻¹: 46, 126, 165, 193, 309, 327, 403, 482, 625, 639, 677, 716, 781, 801, 915, 944, 952, 957, 976, 1009, 1146, 1201, 1390, 1430, 1624, 1663, 2240, 2256, 2268, 3131, 3154, 3156, 3258
Zero-point energy: 2.477 eV
Entropy at 298.15 K (vibrations below 60 cm^-1 counted as 60): 374.4 J/(mol K)
Rotational constants (GHz): 4.584, 0.772, 0.735